Vibrations of CCO[C@@H](C(C)C)[C@@H](C)[C@H]1CC[C@H]([N+](=O)[O-])[C@H]1OC, C14H27NO4 (computed, isolated molecules, harmonic)

Frequencies (harmonic, cm-1): 19, 28, 37, 40, 47, 66, 86, 112, 124, 144, 164, 173, 179, 204, 213, 229, 234, 245, 256, 274, 295, 307, 309, 321, 348, 388, 411, 434, 443, 510, 541, 560, 598, 638, 704, 736, 771, 815, 826, 859, 894, 909, 916, 920, 934, 956, 970, 975, 979, 1000, 1008, 1023, 1043, 1077, 1092, 1109, 1116, 1138, 1148, 1158, 1166, 1176, 1181, 1189, 1190, 1205, 1217, 1228, 1234, 1287, 1287, 1300, 1305, 1320, 1325, 1338, 1343, 1360, 1364, 1370, 1386, 1391, 1396, 1403, 1408, 1409, 1411, 1419, 1433, 1445, 1484, 1489, 1492, 1495, 1501, 1503, 1504, 1506, 1508, 1514, 1515, 1518, 1524, 1533, 1604, 2957, 2987, 3001, 3022, 3023, 3029, 3031, 3033, 3043, 3047, 3048, 3051, 3058, 3060, 3070, 3103, 3105, 3109, 3118, 3119, 3124, 3127, 3131, 3139, 3146, 3149, 3151
Zero-point energy: 1071.9 kJ/mol
Entropy at 298.15 K (vibrations below 60 cm^-1 counted as 60): 640.0 J/(mol K)
Rotational constants (GHz): 0.565, 0.219, 0.206